## Tautomers, computed (isolated molecules, 298.15 K, ±0.2 to 0.9 kcal/mol)

tautomer A	tautomer B	ΔH (A to B) (kcal/mol)	ΔG (A to B) (kcal/mol)
O=Cc1nc(=NC(=O)C2COCC3CCCCC32)[nH][nH]1	O=Cc1nc(NC(=O)C2COCC3CCCCC32)n[nH]1	-27.7	-27.4
O=Cc1n[nH]c(=NC(O)=C2COCC3CCCCC23)[nH]1	O=Cc1nc(NC(=O)C2COCC3CCCCC32)n[nH]1	-31.7	-31.1
OC=C1NN=C(N=C(O)C2=C3CCCCC3COC2)N1	O=Cc1nc(NC(=O)C2COCC3CCCCC32)n[nH]1	-44.1	-43.4
OC=C1NN=C(NC(O)=C2COCC3=C2CCCC3)N1	O=Cc1nc(NC(=O)C2COCC3CCCCC32)n[nH]1	-58.3	-56.9
CC(C)(C)CN=C(O)NCC1CC1	CC(C)(C)CNC(=O)NCC1CC1	-16.6	-16.4
CC(C)(C)CNC(O)=NCC1CC1	CC(C)(C)CNC(=O)NCC1CC1	-17.2	-17.2
OC(O)=CF	O=C(O)CF	-25.5	-24.7
C#Cc1coc(N=C(C)O)n1	C#Cc1coc(NC(C)=O)n1	-1.1	-1.8
C#Cc1coc(=NC(=C)O)[nH]1	C#Cc1coc(NC(C)=O)n1	-28.3	-28.7
C#Cc1coc(=NC(C)=O)[nH]1	C#Cc1coc(NC(C)=O)n1	-3.6	-3.7
C#Cc1coc(NC(=C)O)n1	C#Cc1coc(NC(C)=O)n1	-19.3	-19.6
O=C1N=CC(=[N+]([O-])O)C=N1	O=[N+]([O-])c1cnc(O)nc1	-28.1	-27.6
O=c1ncc([N+](=O)[O-])c[nH]1	O=[N+]([O-])c1cnc(O)nc1	-2.5	-2.3
O=C1N=CC([N+](=O)[O-])C=N1	O=[N+]([O-])c1cnc(O)nc1	-28.6	-27.9
C#Cc1cc(N=C(C)O)cc(N(C)C)c1	C#Cc1cc(NC(C)=O)cc(N(C)C)c1	-10.4	-10.9
C#Cc1cc(NC(=C)O)cc(N(C)C)c1	C#Cc1cc(NC(C)=O)cc(N(C)C)c1	-25.0	-25.7
CCc1ccc2[nH]c(C(C)(C)C)nc2c1	CCc1ccc2nc(C(C)(C)C)[nH]c2c1	-0.2	-0.1
CC(CCCl)=C(O)OO	CC(CCCl)C(=O)OO	-24.9	-24.9